**Tautomers, calculated (isolated molecules, 298.15 K, ±0.3 kcal/mol)**

| tautomer A | tautomer B | ΔH (A to B) (kcal/mol) | ΔG (A to B) (kcal/mol) |
| --- | --- | --- | --- |
| CS(=O)(=O)CC=N | CS(=O)(=O)C=CN | -3.3 | -2.7 |